**Computed proton affinities (gas phase, 298.15 K, ±0.5 kcal/mol)**

CC(=O)NC(C)CC(C)(C)C:

| ion formed | atom | proton affinity (kcal/mol) |
| --- | --- | --- |
| CC(=[OH+])NC(C)CC(C)(C)C | O | 218.8 |

CC(=O)NC(C)CC(C)C:

| ion formed | atom | proton affinity (kcal/mol) |
| --- | --- | --- |
| CC(=[OH+])NC(C)CC(C)C | O | 217.7 |

CC(=O)NC(C)CC(F)(F)F:

| ion formed | atom | proton affinity (kcal/mol) |
| --- | --- | --- |
| CC(=[OH+])NC(C)CC(F)(F)F | O | 212.9 |

CC(=O)NC(C)CCO:

| ion formed | atom | proton affinity (kcal/mol) |
| --- | --- | --- |
| CC(=[OH+])NC(C)CCO | O | 222.6 |